Calculated conformers (isolated molecules, atoms numbered as in the SMILES, hydrogens last, machine-learned potential, ±0.004 eV)

**N#CC[C@H]1CC[C@H](c2ccccc2)C1=O**

conformer: shape, relative energy (eV)
1: C2-C3-C4-C5 63°; C6-C7-C8-C9 -64°, 0.000
2: C2-C3-C4-C5 -54°; C6-C7-C8-C9 -2°, 0.002
3: C2-C3-C4-C5 65°; C6-C7-C8-C9 -179°, 0.007
4: C2-C3-C4-C5 65°; C6-C7-C8-C9 -179°, 0.063
5: C2-C3-C4-C5 68°; C6-C7-C8-C9 -114°, 0.086

**C1CC[C@H]2[C@H](C1)[C@@H]1CCCS[C@H]21**

1: C12 on C4 equatorial; C7 on C5 equatorial; C5 on C7 equatorial; C4 on C12 axial, 0.000
2: differs in other angles, 0.181
3: differs in other angles, 0.291